Dissociation curves of CP(C)CO[SiH3] and chlorobenzene, Clc1ccccc1, Si···C, calculated (gas phase, molecules kept rigid in the shapes that they have in contact, zero with the same shapes far apart, ±0.1 kcal/mol):

distance (Å): interaction energy (kcal/mol)
3.55: -2.7
3.75: -3.8
3.95: -4.1
4.15: -3.9
4.35: -3.5
4.65: -2.8
4.95: -2.2
5.45: -1.5
5.95: -0.9
6.95: -0.4
7.95: -0.2
9.95: 0.0